Isomers (computed, gas phase, 298.15 K)

**C7H10O2 (±0.008 eV)**

{"isomer": "CC#CCO/C=C\\OC", "enthalpy_above_the_lowest_of_these_ev": 0.007}
{"isomer": "CC#CCO/C=C/OC", "enthalpy_above_the_lowest_of_these_ev": 0.000}

**C7H9F3O3 (±0.01 eV)**

{"isomer": "CC(=O)O[C@@H]1CO[C@H](C(F)(F)F)C1", "enthalpy_above_the_lowest_of_these_ev": 0.051}
{"isomer": "CC(=O)O[C@@H]1CO[C@@H](C(F)(F)F)C1", "enthalpy_above_the_lowest_of_these_ev": 0.000}

**C16H16N6O2 (±0.015 eV)**

{"isomer": "NNc1cc([N+](=O)[O-])cc2ncc(C#CN3CC[C@@H]4CC[C@H]43)nc12", "enthalpy_above_the_lowest_of_these_ev": 1.065}
{"isomer": "NNc1cc([N+](=O)[O-])cc2ncc(C#CN3CC[C@@H]4CC[C@@H]43)nc12", "enthalpy_above_the_lowest_of_these_ev": 0.000}

**C14H19N5O5 (±0.015 eV)**

{"isomer": "O=C(Oc1cc(CCO)[nH]n1)[C@@H]1CCC[C@H](Oc2nc[nH]n2)OC1", "enthalpy_above_the_lowest_of_these_ev": 0.076}
{"isomer": "O=C(Oc1cc(CCO)[nH]n1)[C@@H]1CCC[C@@H](Oc2nc[nH]n2)OC1", "enthalpy_above_the_lowest_of_these_ev": 0.000}

**C13H24BrNO2 (±0.012 eV)**

{"isomer": "CN(C)C[C@@]1(O[C@H]2CC[C@@H](Br)C2)CCCCO1", "enthalpy_above_the_lowest_of_these_ev": 0.169}
{"isomer": "CN(C)C[C@@]1(O[C@H]2CC[C@H](Br)C2)CCCCO1", "enthalpy_above_the_lowest_of_these_ev": 0.120}
{"isomer": "CN(C)C[C@@]1(O[C@@H]2CC[C@@H](Br)C2)CCCCO1", "enthalpy_above_the_lowest_of_these_ev": 0.000}

**C9H17NO (±0.009 eV)**

{"isomer": "CC(C)CC(=O)/C=C\\N(C)C", "enthalpy_above_the_lowest_of_these_ev": 0.222}
{"isomer": "CC(C)CC(=O)/C=C/N(C)C", "enthalpy_above_the_lowest_of_these_ev": 0.000}

**C8H13NSi (±0.02 eV)**

{"isomer": "CN(C)c1cccc([SiH3])c1", "enthalpy_above_the_lowest_of_these_ev": 1.629}
{"isomer": "CN(C)c1ccc([SiH3])cc1", "enthalpy_above_the_lowest_of_these_ev": 1.600}
{"isomer": "CC[SiH2]c1ccc(N)cc1", "enthalpy_above_the_lowest_of_these_ev": 0.690}
{"isomer": "C[Si](C)(C)c1ccccn1 (2-trimethylsilylpyridine)", "enthalpy_above_the_lowest_of_these_ev": 0.077}
{"isomer": "C[Si](C)(C)c1cccnc1 (3-trimethylsilylpyridine)", "enthalpy_above_the_lowest_of_these_ev": 0.000}

**C9H17BN2O4S (±0.012 eV)**

{"isomer": "O/N=C\\OB(O)N1CC[C@@H]2CSCO[C@@H]2CC1", "enthalpy_above_the_lowest_of_these_ev": 0.105}
{"isomer": "O/N=C/OB(O)N1CC[C@@H]2CSCO[C@@H]2CC1", "enthalpy_above_the_lowest_of_these_ev": 0.030}
{"isomer": "O/N=C\\OB(O)N1CC[C@@H]2CSCO[C@H]2CC1", "enthalpy_above_the_lowest_of_these_ev": 0.017}
{"isomer": "O/N=C/OB(O)N1CC[C@@H]2CSCO[C@H]2CC1", "enthalpy_above_the_lowest_of_these_ev": 0.000}